## Calculated electron affinities of radicals (isolated molecules, 298.15 K, machine-learned potential, ±0.5 kcal/mol)

{"radical": "CSCC(N)C[NH]", "anion": "CSCC(N)C[NH-]", "electron_affinity_kcal_per_mol": 25.4}
{"radical": "CSCC([NH])CC(C)C", "anion": "CSCC([NH-])CC(C)C", "electron_affinity_kcal_per_mol": 27.9}
{"radical": "CSCC(N)CC[NH]", "anion": "CSCC(N)CC[NH-]", "electron_affinity_kcal_per_mol": 28.1}
{"radical": "CSCC([NH])CN", "anion": "CSCC([NH-])CN", "electron_affinity_kcal_per_mol": 30.1}
{"radical": "CSCC([NH])CCc1ccccc1", "anion": "CSCC([NH-])CCc1ccccc1", "electron_affinity_kcal_per_mol": 30.5}
{"radical": "CSCC([NH])CCN", "anion": "CSCC([NH-])CCN", "electron_affinity_kcal_per_mol": 31.6}
{"radical": "CSCC([NH])CF", "anion": "CSCC([NH-])CF", "electron_affinity_kcal_per_mol": 34.0}
{"radical": "CSCC([NH])CC(F)(F)F", "anion": "CSCC([NH-])CC(F)(F)F", "electron_affinity_kcal_per_mol": 35.2}
{"radical": "CSCC([NH])CCO", "anion": "CSCC([NH-])CCO", "electron_affinity_kcal_per_mol": 42.3}
{"radical": "CSCC(N)CC[O]", "anion": "CSCC(N)CC[O-]", "electron_affinity_kcal_per_mol": 52.6}